Reaction enthalpies from bond strengths (calculated, gas phase, 298.15 K, bond dissociation enthalpies in kJ/mol, ±2 kJ/mol)

BrC1CC=CCC1 + N -> NC1C=CCC(Br)C1 + [H][H]: ΔH 69.7 kJ/mol
  broken: C-H in BrC1CC=CCC1 352.1, N-H in N 448.6
  formed: C-N in NC1C=CCC(Br)C1 295.6, H-H in [H][H] 435.4

C#CC1C=CCCC1CC(C)=O + OO -> C#CC1C=CCCC1CO + CC(=O)O: ΔH -290.7 kJ/mol
  broken: C-C in C#CC1C=CCCC1CC(C)=O 353.6, O-O in OO 209.5
  formed: C-O in C#CC1C=CCCC1CO 396.3, C-O in CC(=O)O 457.5

C#CC1C=CCCC1S(C)=O + F -> C#CF + CS(=O)C1CC=CCC1: ΔH 123.0 kJ/mol
  broken: C-C in C#CC1C=CCCC1S(C)=O 440.3, F-H in F 570.3
  formed: C-F in C#CF 542.4, C-H in CS(=O)C1CC=CCC1 345.2